Enthalpies of homolysis of COC(=O)CC(=O)Nc1cccc(C(F)(F)F)c1 (computed, gas phase, 298.15 K, ±0.03 eV):

{"bond": "C-O", "radicals_formed": "methyl radical, [CH3] + [O]C(=O)CC(=O)Nc1cccc(C(F)(F)F)c1", "enthalpy_of_homolysis_ev": 3.947}
{"bond": "C-O", "radicals_formed": "methoxy radical, C[O] + O=[C]CC(=O)Nc1cccc(C(F)(F)F)c1", "enthalpy_of_homolysis_ev": 4.442}
{"bond": "C-C", "radicals_formed": "CO[C]=O + [CH2]C(=O)Nc1cccc(C(F)(F)F)c1", "enthalpy_of_homolysis_ev": 3.942}
{"bond": "C-C", "radicals_formed": "[CH2]C(=O)OC + O=[C]Nc1cccc(C(F)(F)F)c1", "enthalpy_of_homolysis_ev": 3.701}
{"bond": "C-N", "radicals_formed": "COC(=O)C[C]=O + [NH]c1cccc(C(F)(F)F)c1", "enthalpy_of_homolysis_ev": 3.824}
{"bond": "C-N", "radicals_formed": "COC(=O)CC([NH])=O + FC(F)(F)c1c[c]ccc1", "enthalpy_of_homolysis_ev": 4.928}
{"bond": "C-C", "radicals_formed": "COC(=O)CC(=O)Nc1c[c]ccc1 + F[C](F)F", "enthalpy_of_homolysis_ev": 4.787}
{"bond": "C-F", "radicals_formed": "COC(=O)CC(=O)Nc1cccc([C](F)F)c1 + fluorine atom, [F]", "enthalpy_of_homolysis_ev": 5.175}
{"bond": "C-H", "radicals_formed": "[CH2]OC(=O)CC(=O)Nc1cccc(C(F)(F)F)c1 + hydrogen atom, [H]", "enthalpy_of_homolysis_ev": 4.348}
{"bond": "C-H", "radicals_formed": "COC(=O)[CH]C(=O)Nc1cccc(C(F)(F)F)c1 + hydrogen atom, [H]", "enthalpy_of_homolysis_ev": 4.002}
{"bond": "N-H", "radicals_formed": "COC(=O)CC(=O)[N]c1cccc(C(F)(F)F)c1 + hydrogen atom, [H]", "enthalpy_of_homolysis_ev": 4.387}
{"bond": "C-H", "radicals_formed": "COC(=O)CC(=O)Nc1[c]ccc(C(F)(F)F)c1 + hydrogen atom, [H]", "enthalpy_of_homolysis_ev": 4.942}
{"bond": "C-H", "radicals_formed": "COC(=O)CC(=O)Nc1c[c]cc(C(F)(F)F)c1 + hydrogen atom, [H]", "enthalpy_of_homolysis_ev": 4.907}
{"bond": "C-H", "radicals_formed": "COC(=O)CC(=O)Nc1cc[c]c(C(F)(F)F)c1 + hydrogen atom, [H]", "enthalpy_of_homolysis_ev": 4.974}
{"bond": "C-H", "radicals_formed": "COC(=O)CC(=O)Nc1[c]c(C(F)(F)F)ccc1 + hydrogen atom, [H]", "enthalpy_of_homolysis_ev": 4.971}